## Deprotonation enthalpies (calculated, isolated molecules, 298.15 K, ±2 kJ/mol)

### CC(C)(C)CC=CC(=O)CN

ion formed: atom | deprotonation enthalpy (kJ/mol)
- CC(C)(C)CC=CC(=O)[CH-]N: C | 1498.2
- CC(C)(C)CC=CC(=O)C[NH-]: N | 1592.3

### CC(C)(C)CC=CC(=O)CO

- CC(C)(C)CC=CC(=O)[CH-]O: C | 1482.2
- CC(C)(C)CC=CC(=O)C[O-]: O | 1535.6

### CC(C)(C)CC=CC(=O)CS

- CC(C)(C)CC=CC(=O)C[S-]: S | 1430.6
- CC(C)(C)CC=CC(=O)[CH-]S: C | 1464.2

### CC(C)(C)CC=CC(=O)C[N+](=O)[O-]

- CC(C)(C)CC=CC(=O)[CH-][N+](=O)[O-]: C | 1388.4

### CC(C)CC(=O)C=CCBr

- CC(C)[CH-]C(=O)C=CCBr: C | 1476.7

### CC(C)CC(=O)C=CCC(C)(C)C

- CC(C)[CH-]C(=O)C=CCC(C)(C)C: C | 1506.8

### CC(C)CC(=O)C=CCC(F)(F)F

- CC(C)[CH-]C(=O)C=CCC(F)(F)F: C | 1475.4

### CC(C)CC(=O)C=CCC=O

- CC(C)CC(=O)C=C[CH-]C=O: C | 1394.1
- CC(C)[CH-]C(=O)C=CCC=O: C | 1485.5